Calculated conformers (isolated molecules, atoms numbered as in the SMILES, hydrogens last, ±0.4 kJ/mol)

ClC/N=C/C=C/Cc1ccccc1:

{"conformer": "1", "shape": "Cl1-C2-N3-C4 -110°; N3-C4-C5-C6 -179°; C5-C6-C7-C8 2°; C6-C7-C8-C9 89°", "delta_e_kj_per_mol": 0.00}
{"conformer": "2", "shape": "Cl1-C2-N3-C4 -111°; N3-C4-C5-C6 -179°; C5-C6-C7-C8 -116°; C6-C7-C8-C9 -119°", "delta_e_kj_per_mol": 0.15}
{"conformer": "3", "shape": "Cl1-C2-N3-C4 -113°; N3-C4-C5-C6 180°; C5-C6-C7-C8 121°; C6-C7-C8-C9 -60°", "delta_e_kj_per_mol": 0.15}
{"conformer": "4", "shape": "Cl1-C2-N3-C4 -114°; N3-C4-C5-C6 180°; C5-C6-C7-C8 -121°; C6-C7-C8-C9 -108°", "delta_e_kj_per_mol": 0.25}
{"conformer": "5", "shape": "Cl1-C2-N3-C4 -115°; N3-C4-C5-C6 -179°; C5-C6-C7-C8 120°; C6-C7-C8-C9 106°", "delta_e_kj_per_mol": 0.26}

ClC/N=C/C=C\Cc1ccccc1:

{"conformer": "1", "shape": "Cl1-C2-N3-C4 110°; N3-C4-C5-C6 179°; C5-C6-C7-C8 -114°; C6-C7-C8-C9 -118°", "delta_e_kj_per_mol": 0.00}
{"conformer": "2", "shape": "Cl1-C2-N3-C4 113°; N3-C4-C5-C6 179°; C5-C6-C7-C8 -111°; C6-C7-C8-C9 -118°", "delta_e_kj_per_mol": 0.02}
{"conformer": "3", "shape": "Cl1-C2-N3-C4 -112°; N3-C4-C5-C6 -179°; C5-C6-C7-C8 -120°; C6-C7-C8-C9 61°", "delta_e_kj_per_mol": 0.42}
{"conformer": "4", "shape": "Cl1-C2-N3-C4 -111°; N3-C4-C5-C6 -175°; C5-C6-C7-C8 9°; C6-C7-C8-C9 -102°", "delta_e_kj_per_mol": 4.24}
{"conformer": "5", "shape": "Cl1-C2-N3-C4 115°; N3-C4-C5-C6 -176°; C5-C6-C7-C8 38°; C6-C7-C8-C9 50°", "delta_e_kj_per_mol": 5.08}

ClC/N=C\C=C/Cc1ccccc1:

{"conformer": "1", "shape": "Cl1-C2-N3-C4 -75°; N3-C4-C5-C6 -179°; C5-C6-C7-C8 -112°; C6-C7-C8-C9 -120°", "delta_e_kj_per_mol": 0.00}
{"conformer": "2", "shape": "Cl1-C2-N3-C4 75°; N3-C4-C5-C6 177°; C5-C6-C7-C8 -118°; C6-C7-C8-C9 -107°", "delta_e_kj_per_mol": 0.58}
{"conformer": "3", "shape": "Cl1-C2-N3-C4 -78°; N3-C4-C5-C6 -172°; C5-C6-C7-C8 -119°; C6-C7-C8-C9 45°", "delta_e_kj_per_mol": 0.58}
{"conformer": "4", "shape": "Cl1-C2-N3-C4 -76°; N3-C4-C5-C6 -174°; C5-C6-C7-C8 115°; C6-C7-C8-C9 101°", "delta_e_kj_per_mol": 0.70}

C=C[C@H](C=O)C[C@H](S)C=C:

{"conformer": "1", "shape": "C1-C2-C3-C4 -111°; C2-C3-C4-O5 -124°; C2-C3-C6-C7 -63°; C3-C6-C7-S8 -61°; C6-C7-S8-H19 -62°", "delta_e_kj_per_mol": 0.00}
{"conformer": "2", "shape": "C1-C2-C3-C4 -109°; C2-C3-C4-O5 -112°; C2-C3-C6-C7 -176°; C3-C6-C7-S8 -179°; C6-C7-S8-H19 -61°", "delta_e_kj_per_mol": 1.55}
{"conformer": "3", "shape": "C1-C2-C3-C4 -112°; C2-C3-C4-O5 -84°; C2-C3-C6-C7 -155°; C3-C6-C7-S8 -52°; C6-C7-S8-H19 -63°", "delta_e_kj_per_mol": 4.25}
{"conformer": "4", "shape": "C1-C2-C3-C4 26°; C2-C3-C4-O5 -118°; C2-C3-C6-C7 -166°; C3-C6-C7-S8 -171°; C6-C7-S8-H19 72°", "delta_e_kj_per_mol": 7.51}
{"conformer": "5", "shape": "C1-C2-C3-C4 -118°; C2-C3-C4-O5 -152°; C2-C3-C6-C7 46°; C3-C6-C7-S8 -177°; C6-C7-S8-H19 -61°", "delta_e_kj_per_mol": 7.77}

CCO[C@H]1N[C@H]([C@](CO/C=N/O)(CC(C)C)OC)Oc2nn[nH]c21:

{"conformer": "1", "shape": "C1-C2-O3-C4 -176°; C2-O3-C4-N5 68°; N5-C6-C7-C8 173°; C6-C7-C8-O9 51°; C7-C8-O9-C10 -95°", "delta_e_kj_per_mol": 0.00}
{"conformer": "2", "shape": "C1-C2-O3-C4 79°; C2-O3-C4-N5 66°; N5-C6-C7-C8 -37°; C6-C7-C8-O9 -52°; C7-C8-O9-C10 -175°", "delta_e_kj_per_mol": 4.27}
{"conformer": "3", "shape": "C1-C2-O3-C4 -79°; C2-O3-C4-N5 -50°; N5-C6-C7-C8 -55°; C6-C7-C8-O9 -164°; C7-C8-O9-C10 -180°", "delta_e_kj_per_mol": 6.87}
{"conformer": "4", "shape": "C1-C2-O3-C4 -67°; C2-O3-C4-N5 95°; N5-C6-C7-C8 -56°; C6-C7-C8-O9 -76°; C7-C8-O9-C10 -179°", "delta_e_kj_per_mol": 10.84}
{"conformer": "5", "shape": "C1-C2-O3-C4 -179°; C2-O3-C4-N5 76°; N5-C6-C7-C8 -177°; C6-C7-C8-O9 -58°; C7-C8-O9-C10 -177°", "delta_e_kj_per_mol": 13.31}

CCO[C@H]1N[C@H]([C@](CO/C=N\O)(CC(C)C)OC)Oc2nn[nH]c21:

{"conformer": "1", "shape": "C1-C2-O3-C4 -82°; C2-O3-C4-N5 -48°; N5-C6-C7-C8 -173°; C6-C7-C8-O9 -64°; C7-C8-O9-C10 164°", "delta_e_kj_per_mol": 0.00}
{"conformer": "2", "shape": "C1-C2-O3-C4 81°; C2-O3-C4-N5 68°; N5-C6-C7-C8 -171°; C6-C7-C8-O9 -61°; C7-C8-O9-C10 161°", "delta_e_kj_per_mol": 9.09}
{"conformer": "3", "shape": "C1-C2-O3-C4 -175°; C2-O3-C4-N5 -56°; N5-C6-C7-C8 78°; C6-C7-C8-O9 -57°; C7-C8-O9-C10 -101°", "delta_e_kj_per_mol": 10.01}
{"conformer": "4", "shape": "C1-C2-O3-C4 82°; C2-O3-C4-N5 68°; N5-C6-C7-C8 -56°; C6-C7-C8-O9 -177°; C7-C8-O9-C10 158°", "delta_e_kj_per_mol": 12.08}